# Isomers, calculated (gas phase, 298.15 K)

## C10H10N2O3 (±0.2 kcal/mol)

isomer,ΔH relative to the lowest isomer listed (kcal/mol)
NC(=O)C/C=C/c1cccc([N+](=O)[O-])c1,0.0
NC(=O)C/C=C\c1cccc([N+](=O)[O-])c1,0.5

## C9H13NO2S (±0.6 kcal/mol)

isomer,ΔH relative to the lowest isomer listed (kcal/mol)
CC(=O)NC[C@@H](CO)c1cccs1,0.0
CS(=O)(=O)CCc1ccc(N)cc1,8.5

## C5H9NO (±0.17 kcal/mol)

isomer,ΔH relative to the lowest isomer listed (kcal/mol)
C=C[C@@H](O)/C=C\N,0.0
C=C[C@@H](O)/C=C/N,0.2